Computed positions (Å), displacements from the relaxed shape (Å), forces (eV/Å, ±0.009) and work on the way back, half of force times distance (eV), distorted molecules. Atoms in the order of the SMILES, hydrogens last

## CC(=O)/C=C\C=N\F

Positions:
C1 -2.150 -0.214 1.432
C2 -1.000 -0.317 0.369
O3 -1.183 -0.784 -0.720
C4 0.293 0.422 0.703
C5 1.319 0.510 -0.111
C6 1.378 -0.050 -1.500
N7 2.554 0.264 -2.097
F8 2.504 -0.352 -3.414
H9 -2.259 0.776 1.712
H10 -2.891 -0.792 1.129
H11 -1.578 -0.678 2.370
H12 0.374 0.796 1.649
H13 2.255 1.058 0.140
H14 0.559 -0.572 -1.955

Displacements:
C1 -0.102 0.044 -0.043
C2 0.015 -0.020 -0.012
O3 0.037 0.080 -0.046
C4 0.032 0.016 0.018
C5 0.000 -0.014 0.024
C6 -0.044 -0.036 -0.018
N7 0.023 0.042 -0.020
F8 0.021 0.002 -0.060
H9 0.037 -0.002 0.001
H10 0.048 -0.001 -0.031
H11 0.066 0.030 -0.012
H12 0.046 -0.066 -0.016
H13 0.063 -0.005 -0.068
H14 -0.062 -0.001 -0.011

Forces:
C1 7.354 -1.056 1.956
C2 -0.540 2.039 0.998
O3 -0.290 -0.882 -0.626
C4 -1.845 -1.866 -0.969
C5 2.006 0.130 -2.378
C6 3.461 1.904 -0.071
N7 -3.461 -1.781 0.329
F8 0.097 0.612 1.013
H9 -0.878 1.903 0.203
H10 -3.615 -2.020 -1.038
H11 -1.571 0.634 -1.575
H12 0.103 1.081 2.322
H13 -0.907 -0.466 0.081
H14 0.084 -0.232 -0.244

Work:
C1 0.440
C2 0.030
O3 0.026
C4 0.053
C5 0.029
C6 0.110
N7 0.080
F8 0.029
H9 0.018
H10 0.070
H11 0.033
H12 0.052
H13 0.030
H14 0.001

Sum of the work: 1.002 eV. Energy above the relaxed shape: 1.018 eV

## O=C[C@@H]1C(=O)NC(=O)[C@@H]1Br

Positions:
O1 -2.624 1.349 1.002
C2 -1.917 0.405 0.136
C3 -0.427 0.430 0.023
C4 -0.003 -0.267 -1.300
O5 -0.483 -0.150 -2.235
N6 1.244 -0.529 -1.099
C7 1.608 -0.414 0.188
O8 2.614 -0.776 0.864
C9 0.483 0.081 0.960
Br10 -0.471 -1.573 1.704
H11 -2.376 -0.364 -0.336
H12 -0.264 1.761 -0.146
H13 1.882 -1.009 -1.817
H14 0.773 0.790 1.895

Displacements:
O1 -0.084 0.010 0.146
C2 0.035 -0.143 -0.032
C3 0.022 -0.208 0.064
C4 -0.033 -0.216 0.008
O5 0.049 -0.069 0.135
N6 -0.018 0.083 -0.078
C7 -0.021 0.118 -0.125
O8 -0.071 0.085 0.088
C9 0.060 0.050 -0.096
Br10 -0.033 -0.081 -0.213
H11 0.090 -0.087 0.010
H12 -0.063 0.063 -0.013
H13 0.044 0.047 -0.098
H14 0.064 0.083 0.044

Forces:
O1 4.166 -5.729 -5.450
C2 -1.912 7.224 7.300
C3 -4.930 6.756 -4.344
C4 4.911 2.364 15.236
O5 -10.133 0.775 -17.648
N6 7.495 -3.604 -1.104
C7 4.516 -2.183 4.759
O8 -1.747 0.977 -3.327
C9 1.258 -0.261 6.598
Br10 0.854 0.008 0.387
H11 -2.112 -1.922 -1.405
H12 -0.170 -3.604 -0.130
H13 -1.405 1.112 1.532
H14 -0.792 -1.912 -2.405

Work:
O1 0.601
C2 0.667
C3 0.896
C4 0.275
O5 1.466
N6 0.174
C7 0.474
O8 0.043
C9 0.285
Br10 0.056
H11 0.018
H12 0.107
H13 0.080
H14 0.158

Sum of the work: 5.301 eV. Energy above the relaxed shape: 5.746 eV